Calculated conformers (gas phase, atoms numbered as in the SMILES, hydrogens last, machine-learned potential, ±0.004 eV)

CP(C)[C@@H]1CC[C@H](Oc2ccccc2)CC1

conformer: shape | relative energy (eV)
1: C1-P2-C4-C5 -170°; C6-C7-O8-C9 165°; C7-O8-C9-C10 173°; P2 on C4 equatorial; O8 on C7 axial | 0.000
2: C1-P2-C4-C5 -168°; C6-C7-O8-C9 163°; C7-O8-C9-C10 -4°; P2 on C4 equatorial; O8 on C7 axial | 0.001
3: C1-P2-C4-C5 80°; C6-C7-O8-C9 165°; C7-O8-C9-C10 -8°; P2 on C4 equatorial; O8 on C7 axial | 0.032
4: C1-P2-C4-C5 -52°; C6-C7-O8-C9 163°; C7-O8-C9-C10 -4°; P2 on C4 equatorial; O8 on C7 axial | 0.033

CP(C)[C@@H]1CC[C@@H](Oc2ccccc2)CC1

1: C1-P2-C4-C5 -170°; C6-C7-O8-C9 -76°; C7-O8-C9-C10 -7°; P2 on C4 equatorial; O8 on C7 equatorial | 0.000
2: C1-P2-C4-C5 -168°; C6-C7-O8-C9 -162°; C7-O8-C9-C10 4°; P2 on C4 equatorial; O8 on C7 equatorial | 0.001
3: C1-P2-C4-C5 -69°; C6-C7-O8-C9 -78°; C7-O8-C9-C10 178°; P2 on C4 axial; O8 on C7 axial | 0.042
4: C1-P2-C4-C5 45°; C6-C7-O8-C9 -79°; C7-O8-C9-C10 -2°; P2 on C4 equatorial; O8 on C7 equatorial | 0.048
5: C1-P2-C4-C5 78°; C6-C7-O8-C9 -74°; C7-O8-C9-C10 -11°; P2 on C4 equatorial; O8 on C7 equatorial | 0.050